**Computed tautomers (isolated molecules, 298.15 K, machine-learned potential, ±2 kJ/mol)**

tautomer A                                   tautomer B                    ΔH (A to B) (kJ/mol)  ΔG (A to B) (kJ/mol)  B at equilibrium (%)
C#CCCC(=O)OO[N+](=O)[O-]                     C#CCC=C(O)OO[N+](=O)[O-]      97.7                  98.8                  <1
C=CCC(=O)OO[N+](=O)[O-]                      C=CC=C(O)OO[N+](=O)[O-]       73.0                  74.4                  <1
CC#CCC(=O)OO[N+](=O)[O-]                     CC#CC=C(O)OO[N+](=O)[O-]      69.3                  69.7                  <1
CC(=O)CC(=O)OO[N+](=O)[O-]                   C=C(O)C=C(O)OO[N+](=O)[O-]    114.0                 116.9                 <1
CC(=O)CC(=O)OO[N+](=O)[O-]                   CC(O)=CC(=O)OO[N+](=O)[O-]    -12.8                 -9.1                  98
CC(=O)CC(=O)OO[N+](=O)[O-]                   C=C(O)CC(=O)OO[N+](=O)[O-]    43.2                  46.4                  <1
CC(=O)CCC(=O)OO[N+](=O)[O-]                  C=C(O)CC=C(O)OO[N+](=O)[O-]   150.6                 151.9                 <1
CC(=O)CCC(=O)OO[N+](=O)[O-]                  CC(O)=CCC(=O)OO[N+](=O)[O-]   51.2                  51.1                  <1
CC(=O)CCC(=O)OO[N+](=O)[O-]                  C=C(O)CCC(=O)OO[N+](=O)[O-]   53.0                  55.7                  <1
CC(=O)OCC(=O)OO[N+](=O)[O-]                  CC(=O)OC=C(O)OO[N+](=O)[O-]   94.5                  92.6                  <1
CC(=O)OCC(=O)OO[N+](=O)[O-]                  C=C(O)OCC(=O)OO[N+](=O)[O-]   115.3                 117.5                 <1
peroxyacetyl nitrate (CC(=O)OO[N+](=O)[O-])  C=C(O)OO[N+](=O)[O-]          104.3                 107.7                 <1
CC(C)(C)CC(=O)OO[N+](=O)[O-]                 CC(C)(C)C=C(O)OO[N+](=O)[O-]  103.9                 102.8                 <1
COC(=O)CC(=O)OO[N+](=O)[O-]                  COC(O)=CC(=O)OO[N+](=O)[O-]   32.6                  37.0                  <1
COC(=O)CC(=O)OO[N+](=O)[O-]                  COC(=O)C=C(O)OO[N+](=O)[O-]   39.3                  43.7                  <1
COCCC(=O)OO[N+](=O)[O-]                      COCC=C(O)OO[N+](=O)[O-]       89.2                  88.6                  <1